Heats of reaction, calculated (gas phase, 298.15 K, machine-learned potential, ±0.7 kcal/mol)

reaction	type	reaction enthalpy (kcal/mol)	Gibbs energy of reaction (kcal/mol)
NCn1ccc(COCO)c1 + chlorine, ClCl ⇌ NCn1cc(COCO)cc1Cl + hydrogen chloride, Cl	chlorination of the aromatic ring	-26.9	-26.4